Tautomeric equilibria, calculated (gas phase, 298.15 K, ±2 kJ/mol)

tautomer A: tautomer B; ΔH (A to B) (kJ/mol); ΔG (A to B) (kJ/mol)
C#CC=COC(C=C)C(=O)O: C#CC=COC(C=C)=C(O)O; 69; 69
C#CC=COC(C=C)[N+](=O)[O-]: C#CC=COC(C=C)=[N+]([O-])O; 39; 40
C#CCC(C=C)OC=COC(C)=O: C#CCC(C=C)OC=COC(=C)O; 120; 121
C=CC(C#CC)OC=CC(N)=O: C=CC(C#CC)OC=CC(=N)O; 45; 50
C=CC(C=O)OC=CP(C)C: C=CC(=CO)OC=CP(C)C; 4; 5
C=CC(CC#N)OC=C[N+](=O)[O-]: C=CC(CC#N)OC=C=[N+]([O-])O; 156; 157